# Calculated effects of one substituent (isolated molecules, 298.15 K, ±2 kJ/mol)

## Bond dissociation enthalpy

{"substituent": "vinyl", "molecule": "C=CNC(=O)Nc1ccc(F)cc1", "product": "C=CNC(=O)[N]c1ccc(F)cc1 + [H]", "bond_dissociation_enthalpy_kj_per_mol": 376.8}
{"substituent": "propargyl", "molecule": "C#CCNC(=O)Nc1ccc(F)cc1", "product": "C#CCNC(=O)[N]c1ccc(F)cc1 + [H]", "bond_dissociation_enthalpy_kj_per_mol": 377.4}
{"substituent": "allyl", "molecule": "C=CCNC(=O)Nc1ccc(F)cc1", "product": "C=CCNC(=O)[N]c1ccc(F)cc1 + [H]", "bond_dissociation_enthalpy_kj_per_mol": 378.3}
{"substituent": "cyanomethyl", "molecule": "N#CCNC(=O)Nc1ccc(F)cc1", "product": "N#CCNC(=O)[N]c1ccc(F)cc1 + [H]", "bond_dissociation_enthalpy_kj_per_mol": 378.8}
{"substituent": "H", "molecule": "NC(=O)Nc1ccc(F)cc1", "product": "NC(=O)[N]c1ccc(F)cc1 + [H]", "bond_dissociation_enthalpy_kj_per_mol": 380.6}
{"substituent": "trimethylsilyl", "molecule": "C[Si](C)(C)NC(=O)Nc1ccc(F)cc1", "product": "C[Si](C)(C)NC(=O)[N]c1ccc(F)cc1 + [H]", "bond_dissociation_enthalpy_kj_per_mol": 381.3}

{"substituent": "carbamoyl", "molecule": "CC(=O)Nc1ncccc1C(N)=O", "product": "CC(=O)Nc1ncc[c]c1C(N)=O + [H]", "bond_dissociation_enthalpy_kj_per_mol": 458.9}
{"substituent": "tert-butyl", "molecule": "CC(=O)Nc1ncccc1C(C)(C)C", "product": "CC(=O)Nc1ncc[c]c1C(C)(C)C + [H]", "bond_dissociation_enthalpy_kj_per_mol": 460.2}
{"substituent": "ethyl", "molecule": "CCc1cccnc1NC(C)=O", "product": "CCc1[c]ccnc1NC(C)=O + [H]", "bond_dissociation_enthalpy_kj_per_mol": 466.5}
{"substituent": "dimethylamino", "molecule": "CC(=O)Nc1ncccc1N(C)C", "product": "CC(=O)Nc1ncc[c]c1N(C)C + [H]", "bond_dissociation_enthalpy_kj_per_mol": 468.9}
{"substituent": "aminomethyl", "molecule": "CC(=O)Nc1ncccc1CN", "product": "CC(=O)Nc1ncc[c]c1CN + [H]", "bond_dissociation_enthalpy_kj_per_mol": 469.0}
{"substituent": "benzyl", "molecule": "CC(=O)Nc1ncccc1Cc1ccccc1", "product": "CC(=O)Nc1ncc[c]c1Cc1ccccc1 + [H]", "bond_dissociation_enthalpy_kj_per_mol": 469.6}
{"substituent": "methyl", "molecule": "CC(=O)Nc1ncccc1C", "product": "CC(=O)Nc1ncc[c]c1C + [H]", "bond_dissociation_enthalpy_kj_per_mol": 469.8}
{"substituent": "cyclopropyl", "molecule": "CC(=O)Nc1ncccc1C1CC1", "product": "CC(=O)Nc1ncc[c]c1C1CC1 + [H]", "bond_dissociation_enthalpy_kj_per_mol": 470.3}
{"substituent": "methoxy", "molecule": "COc1cccnc1NC(C)=O", "product": "COc1[c]ccnc1NC(C)=O + [H]", "bond_dissociation_enthalpy_kj_per_mol": 471.2}
{"substituent": "phenyl", "molecule": "CC(=O)Nc1ncccc1-c1ccccc1", "product": "CC(=O)Nc1ncc[c]c1-c1ccccc1 + [H]", "bond_dissociation_enthalpy_kj_per_mol": 471.6}
{"substituent": "formyl", "molecule": "CC(=O)Nc1ncccc1C=O", "product": "CC(=O)Nc1ncc[c]c1C=O + [H]", "bond_dissociation_enthalpy_kj_per_mol": 472.2}
{"substituent": "amino", "molecule": "CC(=O)Nc1ncccc1N", "product": "CC(=O)Nc1ncc[c]c1N + [H]", "bond_dissociation_enthalpy_kj_per_mol": 472.5}
{"substituent": "carboxy", "molecule": "CC(=O)Nc1ncccc1C(=O)O", "product": "CC(=O)Nc1ncc[c]c1C(=O)O + [H]", "bond_dissociation_enthalpy_kj_per_mol": 473.3}
{"substituent": "mercapto", "molecule": "CC(=O)Nc1ncccc1S", "product": "CC(=O)Nc1ncc[c]c1S + [H]", "bond_dissociation_enthalpy_kj_per_mol": 474.1}
{"substituent": "acetoxy", "molecule": "CC(=O)Nc1ncccc1OC(C)=O", "product": "CC(=O)Nc1ncc[c]c1OC(C)=O + [H]", "bond_dissociation_enthalpy_kj_per_mol": 474.3}
{"substituent": "trifluoromethyl", "molecule": "CC(=O)Nc1ncccc1C(F)(F)F", "product": "CC(=O)Nc1ncc[c]c1C(F)(F)F + [H]", "bond_dissociation_enthalpy_kj_per_mol": 475.6}
{"substituent": "cyano", "molecule": "CC(=O)Nc1ncccc1C#N", "product": "CC(=O)Nc1ncc[c]c1C#N + [H]", "bond_dissociation_enthalpy_kj_per_mol": 477.2}
{"substituent": "methylsulfonyl", "molecule": "CC(=O)Nc1ncccc1S(C)(=O)=O", "product": "CC(=O)Nc1ncc[c]c1S(C)(=O)=O + [H]", "bond_dissociation_enthalpy_kj_per_mol": 479.2}
{"substituent": "nitro", "molecule": "CC(=O)Nc1ncccc1[N+](=O)[O-]", "product": "CC(=O)Nc1ncc[c]c1[N+](=O)[O-] + [H]", "bond_dissociation_enthalpy_kj_per_mol": 479.9}
{"substituent": "fluoro", "molecule": "CC(=O)Nc1ncccc1F", "product": "CC(=O)Nc1ncc[c]c1F + [H]", "bond_dissociation_enthalpy_kj_per_mol": 481.4}

## Deprotonation enthalpy

{"substituent": "nitro", "molecule": "O=[N+]([O-])c1ccc(O)[nH]1", "product": "O=[N+]([O-])c1ccc(O)[n-]1", "deprotonation_enthalpy_kj_per_mol": 1378.7}
{"substituent": "trifluoromethyl", "molecule": "Oc1ccc(C(F)(F)F)[nH]1", "product": "Oc1ccc(C(F)(F)F)[n-]1", "deprotonation_enthalpy_kj_per_mol": 1412.5}
{"substituent": "formyl", "molecule": "O=Cc1ccc(O)[nH]1", "product": "O=Cc1ccc(O)[n-]1", "deprotonation_enthalpy_kj_per_mol": 1416.1}
{"substituent": "acetyl", "molecule": "CC(=O)c1ccc(O)[nH]1", "product": "CC(=O)c1ccc(O)[n-]1", "deprotonation_enthalpy_kj_per_mol": 1424.2}
{"substituent": "difluoromethyl", "molecule": "Oc1ccc(C(F)F)[nH]1", "product": "Oc1ccc(C(F)F)[n-]1", "deprotonation_enthalpy_kj_per_mol": 1428.9}
{"substituent": "methoxycarbonyl", "molecule": "COC(=O)c1ccc(O)[nH]1", "product": "COC(=O)c1ccc(O)[n-]1", "deprotonation_enthalpy_kj_per_mol": 1432.5}
{"substituent": "vinyl", "molecule": "C=Cc1ccc(O)[nH]1", "product": "C=Cc1ccc(O)[n-]1", "deprotonation_enthalpy_kj_per_mol": 1448.4}
{"substituent": "allyl", "molecule": "C=CCc1ccc(O)[nH]1", "product": "C=CCc1ccc(O)[n-]1", "deprotonation_enthalpy_kj_per_mol": 1466.9}
{"substituent": "amino", "molecule": "Nc1ccc(O)[nH]1", "product": "Nc1ccc(O)[n-]1", "deprotonation_enthalpy_kj_per_mol": 1470.4}
{"substituent": "H", "molecule": "Oc1ccc[nH]1", "product": "Oc1ccc[n-]1", "deprotonation_enthalpy_kj_per_mol": 1475.0}